Bond lengths and angles of O=C(/C=C(\O)c1ccc(Cl)cc1)CC1CCC1 (calculated, isolated molecules, atoms numbered as in the SMILES, hydrogens last)

{"bond": "O1=C2", "length_angstrom": 1.240}
{"bond": "C2-C3", "length_angstrom": 1.444}
{"bond": "C3=C4", "length_angstrom": 1.365}
{"bond": "C4-O5", "length_angstrom": 1.327}
{"bond": "C4-C6", "length_angstrom": 1.473}
{"bond": "C6:C7", "length_angstrom": 1.396}
{"bond": "C7:C8", "length_angstrom": 1.388}
{"bond": "C8:C9", "length_angstrom": 1.388}
{"bond": "C9-Cl10", "length_angstrom": 1.729}
{"bond": "C9:C11", "length_angstrom": 1.390}
{"bond": "C11:C12", "length_angstrom": 1.386}
{"bond": "C2-C13", "length_angstrom": 1.510}
{"bond": "C13-C14", "length_angstrom": 1.509}
{"bond": "C14-C15", "length_angstrom": 1.545}
{"bond": "C15-C16", "length_angstrom": 1.545}
{"bond": "C16-C17", "length_angstrom": 1.544}
{"bond": "C12:C6", "length_angstrom": 1.397}
{"bond": "C17-C14", "length_angstrom": 1.545}
{"bond": "C3-H18", "length_angstrom": 1.078}
{"bond": "O5-H19", "length_angstrom": 0.996}
{"bond": "C7-H20", "length_angstrom": 1.079}
{"bond": "C8-H21", "length_angstrom": 1.080}
{"bond": "C11-H22", "length_angstrom": 1.080}
{"bond": "C12-H23", "length_angstrom": 1.080}
{"bond": "C13-H24", "length_angstrom": 1.095}
{"bond": "C13-H25", "length_angstrom": 1.094}
{"bond": "C14-H26", "length_angstrom": 1.090}
{"bond": "C15-H27", "length_angstrom": 1.091}
{"bond": "C15-H28", "length_angstrom": 1.088}
{"bond": "C16-H29", "length_angstrom": 1.089}
{"bond": "C16-H30", "length_angstrom": 1.087}
{"bond": "C17-H31", "length_angstrom": 1.086}
{"bond": "C17-H32", "length_angstrom": 1.092}

{"angle": "O1-C2-C3", "value_degrees": 121.8}
{"angle": "O1-C2-C13", "value_degrees": 120.2}
{"angle": "C3-C2-C13", "value_degrees": 118.0}
{"angle": "C2-C3-C4", "value_degrees": 120.6}
{"angle": "C3-C4-O5", "value_degrees": 121.6}
{"angle": "C3-C4-C6", "value_degrees": 124.4}
{"angle": "O5-C4-C6", "value_degrees": 114.0}
{"angle": "C4-C6-C7", "value_degrees": 119.2}
{"angle": "C4-C6-C12", "value_degrees": 121.7}
{"angle": "C7-C6-C12", "value_degrees": 119.1}
{"angle": "C6-C7-C8", "value_degrees": 120.7}
{"angle": "C7-C8-C9", "value_degrees": 119.2}
{"angle": "C8-C9-Cl10", "value_degrees": 119.5}
{"angle": "C8-C9-C11", "value_degrees": 121.1}